Reaction thermochemistry, calculated (gas phase, 298.15 K, ±3 kJ/mol)

reaction                                                                    type                                          ΔH (kJ/mol)  ΔG (kJ/mol)
Fc1ccc(C=CC(F)(F)F)cc1 + water (O) = OC(CC(F)(F)F)c1ccc(F)cc1               addition of water to the C=C bond             -40          9
Fc1ccc(C=CC(F)(F)F)cc1 + hydrogen bromide (Br) = Fc1ccc(C(Br)CC(F)(F)F)cc1  addition of hydrogen bromide to the C=C bond  -62          -14
Fc1ccc(C=CC(F)(F)F)cc1 + hydrogen ([H][H]) = Fc1ccc(CCC(F)(F)F)cc1          hydrogenation of the C=C bond                 -124         -87
Fc1ccc(C=CC(F)(F)F)cc1 + hydrogen bromide (Br) = Fc1ccc(CC(Br)C(F)(F)F)cc1  addition of hydrogen bromide to the C=C bond  -53          -5